Conformers, calculated (gas phase, atoms numbered as in the SMILES, hydrogens last, machine-learned potential, ±0.1 kcal/mol)

**CC(=O)CCC(=O)OCOC(C)=O**

conformer,shape,ΔE (kcal/mol)
1,C1-C2-C4-C5 162°; C2-C4-C5-C6 -66°; C4-C5-C6-O7 -10°; C5-C6-O8-C9 176°; C6-O8-C9-O10 -168°,0.00
2,C1-C2-C4-C5 -169°; C2-C4-C5-C6 67°; C4-C5-C6-O7 17°; C5-C6-O8-C9 -178°; C6-O8-C9-O10 82°,0.16
3,C1-C2-C4-C5 -164°; C2-C4-C5-C6 67°; C4-C5-C6-O7 11°; C5-C6-O8-C9 179°; C6-O8-C9-O10 -80°,0.34
4,C1-C2-C4-C5 177°; C2-C4-C5-C6 178°; C4-C5-C6-O7 -8°; C5-C6-O8-C9 177°; C6-O8-C9-O10 -83°,0.58
5,C1-C2-C4-C5 178°; C2-C4-C5-C6 178°; C4-C5-C6-O7 -5°; C5-C6-O8-C9 -178°; C6-O8-C9-O10 176°,1.26

**COC(=O)c1nc(-c2ccccc2)c[nH]1**

conformer,shape,ΔE (kcal/mol)
1,C1-O2-C3-O4 0°; O2-C3-C5-N6 0°; N6-C7-C8-C9 179°,0.00
2,C1-O2-C3-O4 0°; O2-C3-C5-N6 180°; N6-C7-C8-C9 -180°,1.91
3,C1-O2-C3-O4 -180°; O2-C3-C5-N6 1°; N6-C7-C8-C9 9°,5.26

**CS(=O)(=O)c1cccc(Oc2cnnc3nnccc23)c1**

conformer,shape,ΔE (kcal/mol)
1,C1-S2-C5-C6 92°; C8-C9-O10-C11 -113°; C9-O10-C11-C12 13°,0.00
2,C1-S2-C5-C6 -92°; C8-C9-O10-C11 78°; C9-O10-C11-C12 7°,0.04
3,C1-S2-C5-C6 -90°; C8-C9-O10-C11 77°; C9-O10-C11-C12 4°,0.04
4,C1-S2-C5-C6 89°; C8-C9-O10-C11 95°; C9-O10-C11-C12 -1°,0.29

**O=C(/C=C/Br)OC[SiH3]**

conformer,shape,ΔE (kcal/mol)
1,O1-C2-C3-C4 0°; O1-C2-O6-C7 0°; C2-O6-C7-Si8 -180°,0.00
2,O1-C2-C3-C4 0°; O1-C2-O6-C7 1°; C2-O6-C7-Si8 86°,0.27
3,O1-C2-C3-C4 180°; O1-C2-O6-C7 0°; C2-O6-C7-Si8 180°,0.44
4,O1-C2-C3-C4 179°; O1-C2-O6-C7 0°; C2-O6-C7-Si8 85°,0.80